Enthalpies of isomers of C11H16, calculated (isolated molecules, 298.15 K, from a machine-learned potential, ±0.009 eV):

isomer: enthalpy above the lowest of these (eV)
CC/C=C/C=C/C=C/C1CC1: 0.000
CC/C=C/C=C\C=C\C1CC1: 0.059
CC/C=C/C=C/C=C\C1CC1: 0.062
CC/C=C/C=C\C=C/C1CC1: 0.123